Conformers, calculated (isolated molecules, atoms numbered as in the SMILES, hydrogens last, ±0.1 kcal/mol)

**NCC/C=N\CN**

conformer: shape | ΔE (kcal/mol)
1: H8-N1-C2-C3 -72°; N1-C2-C3-C4 62°; C2-C3-C4-N5 -114°; C4-N5-C6-N7 89°; N5-C6-N7-H17 58° | 0.00
2: H8-N1-C2-C3 67°; N1-C2-C3-C4 -64°; C2-C3-C4-N5 109°; C4-N5-C6-N7 -179°; N5-C6-N7-H17 59° | 0.34
3: H8-N1-C2-C3 66°; N1-C2-C3-C4 63°; C2-C3-C4-N5 -177°; C4-N5-C6-N7 179°; N5-C6-N7-H17 58° | 0.60
4: H8-N1-C2-C3 -177°; N1-C2-C3-C4 174°; C2-C3-C4-N5 102°; C4-N5-C6-N7 -174°; N5-C6-N7-H17 58° | 1.34
5: H8-N1-C2-C3 -177°; N1-C2-C3-C4 -178°; C2-C3-C4-N5 -104°; C4-N5-C6-N7 174°; N5-C6-N7-H17 57° | 1.46

18
NCC/C=N\CN conformer 1, 0.00 kcal/mol
N -1.4020 -0.4833 1.1337
C -0.3640 -1.5130 1.0796
C 0.6510 -1.1708 -0.0082
C 1.3266 0.1324 0.3233
N 1.2815 1.2528 -0.2771
C 0.5134 1.3632 -1.5255
N -0.8735 1.7160 -1.3204
H -1.0236 0.3676 1.5323
H -2.1560 -0.7752 1.7405
H -0.8406 -2.4607 0.8342
H 0.1598 -1.6483 2.0330
H 0.1435 -1.1392 -0.9687
H 1.4073 -1.9583 -0.0431
H 1.8944 0.1148 1.2566
H 0.5551 0.4435 -2.1101
H 0.9862 2.1470 -2.1117
H -0.9315 2.5957 -0.8243
H -1.3275 1.0156 -0.7441

18
NCC/C=N\CN conformer 2, 0.34 kcal/mol
N 0.7530 -1.5618 1.1642
C 1.7845 -1.1034 0.2375
C 1.3560 0.2151 -0.4011
C 0.1278 0.0026 -1.2424
N -1.0654 0.3810 -1.0212
C -1.3515 1.1803 0.1757
N -2.7492 1.5155 0.3079
H -0.0849 -1.8174 0.6562
H 1.0595 -2.3910 1.6540
H 2.0150 -1.8264 -0.5549
H 2.7002 -0.9422 0.8046
H 2.1607 0.5725 -1.0470
H 1.1857 0.9525 0.3796
H 0.2829 -0.5927 -2.1436
H -1.0396 0.6362 1.0679
H -0.7828 2.1111 0.1351
H -3.2952 0.6651 0.3508
H -3.0568 2.0030 -0.5235

18
NCC/C=N\CN conformer 3, 0.60 kcal/mol
N -1.1048 -2.4937 -0.7415
C -1.5046 -1.1686 -1.2058
C -0.8175 -0.1088 -0.3629
C 0.6815 -0.1556 -0.5050
N 1.5262 0.5700 0.1093
C 1.0140 1.5398 1.0743
N 2.0515 2.2980 1.7325
H -1.4607 -2.6602 0.1909
H -1.4890 -3.2155 -1.3348
H -2.5867 -1.0026 -1.1899
H -1.1796 -1.0674 -2.2427
H -1.0912 -0.2406 0.6888
H -1.1773 0.8851 -0.6434
H 1.0743 -0.8825 -1.2122
H 0.3447 2.2427 0.5717
H 0.4294 1.0261 1.8416
H 2.6056 2.7755 1.0336
H 2.6841 1.6583 2.1954

18
NCC/C=N\CN conformer 4, 1.34 kcal/mol
N -1.0509 -2.6848 0.8593
C -1.1186 -1.2281 0.8140
C -0.7191 -0.7335 -0.5730
C -0.9106 0.7533 -0.6831
N -0.0316 1.6695 -0.6153
C 1.3708 1.2886 -0.4312
N 2.2449 2.4195 -0.2309
H -1.3640 -3.0270 1.7574
H -0.0932 -2.9927 0.7503
H -2.1488 -0.9325 1.0164
H -0.4904 -0.7319 1.5633
H 0.3137 -1.0151 -0.7781
H -1.3505 -1.2354 -1.3070
H -1.9407 1.0860 -0.8073
H 1.4743 0.6260 0.4306
H 1.7166 0.7453 -1.3125
H 1.9287 2.9494 0.5709
H 2.1693 3.0435 -1.0239

**CC(=O)[C@H]1C[C@@H](C(=O)O)[C@H]1O**

1: C1-C2-C4-C5 47°; C5-C6-C7-O8 19°; C6-C7-O9-H19 -176°; C6-C10-O11-H21 100°; hydrogen bond O11-H···O3 1.85 Å | 0.00
2: C1-C2-C4-C5 -165°; C5-C6-C7-O8 121°; C6-C7-O9-H19 179°; C6-C10-O11-H21 -50°; hydrogen bond O11-H···O8 2.00 Å | 0.68
3: C1-C2-C4-C5 -170°; C5-C6-C7-O8 50°; C6-C7-O9-H19 -179°; C6-C10-O11-H21 20°; hydrogen bond O11-H···O8 1.98 Å | 1.26
4: C1-C2-C4-C5 62°; C5-C6-C7-O8 -94°; C6-C7-O9-H19 6°; C6-C10-O11-H21 141°; hydrogen bond O9-H···O11 1.73 Å; hydrogen bond O11-H···O3 1.89 Å | 1.65
5: C1-C2-C4-C5 -19°; C5-C6-C7-O8 124°; C6-C7-O9-H19 180°; C6-C10-O11-H21 -59°; hydrogen bond O11-H···O8 2.08 Å | 2.51

**CC(=O)[C@H]1C[C@@H](C(=O)O)[C@@H]1O**

1: C1-C2-C4-C5 -179°; C5-C6-C7-O8 119°; C6-C7-O9-H19 180°; C6-C10-O11-H21 83° | 0.00
2: C1-C2-C4-C5 56°; C5-C6-C7-O8 45°; C6-C7-O9-H19 -179°; C6-C10-O11-H21 173° | 0.74
3: C1-C2-C4-C5 59°; C5-C6-C7-O8 -122°; C6-C7-O9-H19 -180°; C6-C10-O11-H21 172° | 1.57

**CC[C@H]1CC[C@H](C(F)(F)F)[C@@H](CN)C1**

1: C1-C2-C3-C4 174°; C5-C6-C7-F8 47°; C6-C11-C12-N13 59°; C11-C12-N13-H29 -157°; C2 on C3 equatorial; C7 on C6 equatorial; C12 on C11 equatorial | 0.00
2: C1-C2-C3-C4 -62°; C5-C6-C7-F8 -73°; C6-C11-C12-N13 55°; C11-C12-N13-H29 155°; C2 on C3 equatorial; C7 on C6 equatorial; C12 on C11 equatorial | 0.24
3: C1-C2-C3-C4 173°; C5-C6-C7-F8 162°; C6-C11-C12-N13 -179°; C11-C12-N13-H29 -174°; C2 on C3 equatorial; C7 on C6 equatorial; C12 on C11 equatorial | 0.77
4: C1-C2-C3-C4 63°; C5-C6-C7-F8 43°; C6-C11-C12-N13 -179°; C11-C12-N13-H29 -174°; C2 on C3 equatorial; C7 on C6 equatorial; C12 on C11 equatorial | 0.82
5: C1-C2-C3-C4 -62°; C5-C6-C7-F8 47°; C6-C11-C12-N13 56°; C11-C12-N13-H29 54°; C2 on C3 equatorial; C7 on C6 equatorial; C12 on C11 equatorial | 1.04